**Computed conformers (gas phase, atoms numbered as in the SMILES, hydrogens last, ±0.004 eV)**

C#Cc1c(CN)c(/N=C/[C@H]2S[C@H]2S)cc(C(=O)O)c1NO

| conformer | shape | relative energy (eV) |
| --- | --- | --- |
| 1 | C3-C4-C5-N6 98°; C4-C5-N6-H25 -59°; C4-C7-N8-C9 -140°; N8-C9-C10-S11 135°; S11-C12-S13-H30 19°; hydrogen bond N20-H···O17 1.90 Å | 0.000 |
| 2 | C3-C4-C5-N6 -89°; C4-C5-N6-H25 -59°; C4-C7-N8-C9 -137°; N8-C9-C10-S11 137°; S11-C12-S13-H30 22°; hydrogen bond N20-H···O17 1.91 Å | 0.019 |
| 3 | C3-C4-C5-N6 -113°; C4-C5-N6-H25 -77°; C4-C7-N8-C9 -143°; N8-C9-C10-S11 138°; S11-C12-S13-H30 163°; hydrogen bond N20-H···O17 1.90 Å | 0.046 |
| 4 | C3-C4-C5-N6 -97°; C4-C5-N6-H25 -60°; C4-C7-N8-C9 -140°; N8-C9-C10-S11 136°; S11-C12-S13-H30 22° | 0.118 |
| 5 | C3-C4-C5-N6 108°; C4-C5-N6-H25 62°; C4-C7-N8-C9 -82°; N8-C9-C10-S11 144°; S11-C12-S13-H30 166°; hydrogen bond N20-H···O17 1.91 Å | 0.124 |

C#Cc1c(CN)c(/N=C/[C@H]2S[C@@H]2S)cc(C(=O)O)c1NO

| conformer | shape | relative energy (eV) |
| --- | --- | --- |
| 1 | C3-C4-C5-N6 106°; C4-C5-N6-H25 -59°; C4-C7-N8-C9 -140°; N8-C9-C10-S11 134°; S11-C12-S13-H30 -164°; hydrogen bond N20-H···O17 1.90 Å | 0.000 |
| 2 | C3-C4-C5-N6 -94°; C4-C5-N6-H25 -60°; C4-C7-N8-C9 -142°; N8-C9-C10-S11 136°; S11-C12-S13-H30 -163°; hydrogen bond O21-H···O17 1.84 Å | 0.002 |
| 3 | C3-C4-C5-N6 -109°; C4-C5-N6-H25 174°; C4-C7-N8-C9 138°; N8-C9-C10-S11 134°; S11-C12-S13-H30 -163°; hydrogen bond N20-H···O17 1.90 Å | 0.070 |
| 4 | C3-C4-C5-N6 -86°; C4-C5-N6-H25 63°; C4-C7-N8-C9 -57°; N8-C9-C10-S11 -86°; S11-C12-S13-H30 -168°; hydrogen bond O21-H···O17 1.86 Å | 0.083 |
| 5 | C3-C4-C5-N6 110°; C4-C5-N6-H25 -168°; C4-C7-N8-C9 142°; N8-C9-C10-S11 134°; S11-C12-S13-H30 -35°; hydrogen bond N20-H···O17 1.91 Å | 0.087 |

C#Cc1c(CN)c(/N=C\[C@H]2S[C@H]2S)cc(C(=O)O)c1NO

| conformer | shape | relative energy (eV) |
| --- | --- | --- |
| 1 | C3-C4-C5-N6 -92°; C4-C5-N6-H25 71°; C4-C7-N8-C9 -107°; N8-C9-C10-S11 175°; S11-C12-S13-H30 169°; hydrogen bond O21-H···O17 1.88 Å | 0.000 |
| 2 | C3-C4-C5-N6 -97°; C4-C5-N6-H25 72°; C4-C7-N8-C9 -106°; N8-C9-C10-S11 164°; S11-C12-S13-H30 -79°; hydrogen bond O21-H···O17 1.84 Å | 0.012 |
| 3 | C3-C4-C5-N6 -85°; C4-C5-N6-H25 58°; C4-C7-N8-C9 -127°; N8-C9-C10-S11 164°; S11-C12-S13-H30 30°; hydrogen bond N20-H···O17 1.91 Å | 0.051 |
| 4 | C3-C4-C5-N6 -114°; C4-C5-N6-H25 -83°; C4-C7-N8-C9 -128°; N8-C9-C10-S11 163°; S11-C12-S13-H30 166°; hydrogen bond N20-H···O17 1.92 Å | 0.074 |
| 5 | C3-C4-C5-N6 -89°; C4-C5-N6-H25 -59°; C4-C7-N8-C9 126°; N8-C9-C10-S11 -153°; S11-C12-S13-H30 33°; hydrogen bond N20-H···O17 1.90 Å | 0.140 |

C#Cc1c(CN)c(/N=C\[C@H]2S[C@@H]2S)cc(C(=O)O)c1NO

| conformer | shape | relative energy (eV) |
| --- | --- | --- |
| 1 | C3-C4-C5-N6 -98°; C4-C5-N6-H25 71°; C4-C7-N8-C9 -111°; N8-C9-C10-S11 168°; S11-C12-S13-H30 -156°; hydrogen bond O21-H···O17 1.84 Å | 0.000 |
| 2 | C3-C4-C5-N6 107°; C4-C5-N6-H25 -59°; C4-C7-N8-C9 -130°; N8-C9-C10-S11 164°; S11-C12-S13-H30 -156° | 0.049 |
| 3 | C3-C4-C5-N6 106°; C4-C5-N6-H25 64°; C4-C7-N8-C9 -93°; N8-C9-C10-S11 130°; S11-C12-S13-H30 -164°; hydrogen bond N20-H···O17 1.91 Å | 0.085 |
| 4 | C3-C4-C5-N6 -112°; C4-C5-N6-H25 175°; C4-C7-N8-C9 120°; N8-C9-C10-S11 -130°; S11-C12-S13-H30 -168°; hydrogen bond N20-H···O17 1.90 Å | 0.113 |
| 5 | C3-C4-C5-N6 -104°; C4-C5-N6-H25 59°; C4-C7-N8-C9 130°; N8-C9-C10-S11 -124°; S11-C12-S13-H30 -39° | 0.178 |

COc1cccc(C(=O)CCl)c1

| conformer | shape | relative energy (eV) |
| --- | --- | --- |
| 1 | C1-O2-C3-C4 180°; C6-C7-C8-O9 177°; C7-C8-C10-Cl11 -71° | 0.000 |
| 2 | C1-O2-C3-C4 179°; C6-C7-C8-O9 -180°; C7-C8-C10-Cl11 179° | 0.026 |
| 3 | C1-O2-C3-C4 -178°; C6-C7-C8-O9 2°; C7-C8-C10-Cl11 -72° | 0.030 |
| 4 | C1-O2-C3-C4 0°; C6-C7-C8-O9 -2°; C7-C8-C10-Cl11 -71° | 0.037 |
| 5 | C1-O2-C3-C4 0°; C6-C7-C8-O9 -177°; C7-C8-C10-Cl11 71° | 0.042 |

O=C(Nc1nnns1)N[C@H]1C[C@H](CN[C@H](Cl)c2cnsn2)CCN1

| conformer | shape | relative energy (eV) |
| --- | --- | --- |
| 1 | O1-C2-N3-C4 2°; C2-N3-C4-N5 175°; O1-C2-N9-C10 -173°; C2-N9-C10-C11 71°; C11-C12-C13-N14 23°; N9 on C10 equatorial; C13 on C12 axial; hydrogen bond N3-H···N14 2.12 Å | 0.000 |
| 2 | O1-C2-N3-C4 178°; C2-N3-C4-N5 1°; O1-C2-N9-C10 -3°; C2-N9-C10-C11 179°; C11-C12-C13-N14 171°; N9 on C10 axial; C13 on C12 equatorial; hydrogen bond N9-H···N5 1.95 Å | 0.037 |
| 3 | O1-C2-N3-C4 0°; C2-N3-C4-N5 -177°; O1-C2-N9-C10 -155°; C2-N9-C10-C11 166°; C11-C12-C13-N14 173°; N9 on C10 equatorial; C13 on C12 axial; hydrogen bond N3-H···N24 2.00 Å; hydrogen bond N14-H···N21 2.21 Å | 0.065 |
| 4 | O1-C2-N3-C4 -1°; C2-N3-C4-N5 180°; O1-C2-N9-C10 155°; C2-N9-C10-C11 -58°; C11-C12-C13-N14 55°; N9 on C10 equatorial; C13 on C12 axial; hydrogen bond N3-H···N24 1.99 Å | 0.191 |